## Interaction energies (calculated, gas phase, molecules kept rigid in the shapes that they have in contact, zero with the same shapes far apart, ±0.4 kJ/mol)

### ClCBr and c1cnc[nH]1, Br···C

| distance (Å) | interaction energy (kJ/mol) |
| --- | --- |
| 3.45 | -13.1 |
| 3.65 | -22.6 |
| 3.85 | -24.8 |
| 4.05 | -23.6 |
| 4.25 | -20.9 |
| 4.55 | -16.4 |
| 4.85 | -12.5 |
| 5.35 | -7.9 |
| 5.85 | -5.1 |
| 6.85 | -2.4 |
| 7.85 | -1.3 |
| 9.85 | -0.5 |

### pyridine (c1ccncc1) and methylphosphine (CP), C···P

| distance (Å) | interaction energy (kJ/mol) |
| --- | --- |
| 3.25 | -6.0 |
| 3.45 | -12.4 |
| 3.65 | -13.8 |
| 3.85 | -13.0 |
| 4.05 | -11.4 |
| 4.35 | -8.7 |
| 4.65 | -6.4 |
| 5.15 | -3.8 |
| 5.65 | -2.2 |
| 6.65 | -0.9 |
| 7.65 | -0.4 |
| 9.65 | -0.1 |

### FCCN=C=S and acetic acid (CC(=O)O), S···H

| distance (Å) | interaction energy (kJ/mol) |
| --- | --- |
| 2.06 | -20.8 |
| 2.26 | -32.6 |
| 2.46 | -35.3 |
| 2.66 | -33.7 |
| 2.86 | -30.3 |
| 3.16 | -24.4 |
| 3.46 | -19.2 |
| 3.96 | -12.7 |
| 4.46 | -8.5 |
| 5.46 | -4.1 |
| 6.46 | -2.3 |
| 8.46 | -0.9 |

### F[C@@H]1CCN1 and benzonitrile (N#Cc1ccccc1), H···N

| distance (Å) | interaction energy (kJ/mol) |
| --- | --- |
| 1.85 | -10.1 |
| 2.05 | -20.8 |
| 2.25 | -23.1 |
| 2.45 | -21.8 |
| 2.65 | -19.2 |
| 2.95 | -14.9 |
| 3.25 | -11.3 |
| 3.75 | -7.1 |
| 4.25 | -4.6 |
| 5.25 | -2.2 |
| 6.25 | -1.2 |
| 8.25 | -0.5 |

### [SiH3]c1cnco1 and fluorobenzene (Fc1ccccc1), N···C

| distance (Å) | interaction energy (kJ/mol) |
| --- | --- |
| 3.12 | -5.3 |
| 3.32 | -12.7 |
| 3.52 | -14.3 |
| 3.72 | -13.4 |
| 3.92 | -11.6 |
| 4.22 | -8.9 |
| 4.52 | -6.6 |
| 5.02 | -4.0 |
| 5.52 | -2.5 |
| 6.52 | -1.1 |
| 7.52 | -0.5 |
| 9.52 | -0.2 |

### O=[N+]([O-])C[P@@H]Cl and dimethyl sulfide (CSC), P···S

| distance (Å) | interaction energy (kJ/mol) |
| --- | --- |
| 2.65 | -25.9 |
| 2.85 | -39.0 |
| 3.05 | -42.1 |
| 3.25 | -40.3 |
| 3.45 | -36.1 |
| 3.75 | -28.8 |
| 4.05 | -22.0 |
| 4.55 | -13.7 |
| 5.05 | -8.5 |
| 6.05 | -3.4 |
| 7.05 | -1.7 |
| 9.05 | -0.6 |